Computed geometry and vibrations (isolated molecules, Å, at the energy minimum):

**C[C@@H]1C[C@@H]1NNC(F)(F)F, C5H9F3N2**

19
C[C@@H]1C[C@@H]1NNC(F)(F)F C5H9F3N2
H -0.480 -2.239 -0.040
F 2.484 0.905 2.023
H -0.122 1.284 2.193
F 1.808 -1.081 1.583
C -0.844 0.801 -0.465
H -0.405 -2.389 -1.798
H -2.231 -0.735 -1.136
H 0.256 0.617 -2.362
C -0.745 0.661 -1.957
H 0.774 -1.394 -0.937
N 0.398 0.916 0.243
H -1.680 1.375 -0.077
C -0.268 -1.702 -0.963
N 0.241 0.545 1.601
C 1.439 0.059 2.147
H -1.473 1.171 -2.567
H 0.765 1.858 0.175
F 1.258 -0.141 3.453
C -1.173 -0.511 -1.114

Harmonic vibrations (cm^-1): 40, 71, 101, 142, 205, 258, 279, 326, 385, 425, 487, 558, 580, 608, 684, 754, 790, 822, 860, 898, 912, 940, 1043, 1054, 1075, 1124, 1134, 1154, 1162, 1200, 1206, 1232, 1268, 1355, 1392, 1422, 1436, 1469, 1500, 1505, 1520, 1548, 3045, 3101, 3113, 3139, 3147, 3165, 3241, 3491, 3501
Zero-point energy: 94.2 kcal/mol
Entropy at 298.15 K (vibrations below 60 cm^-1 counted as 60): 412.1 J/(mol K)
Rotational constants (GHz): 2.670, 0.757, 0.691

**C[C@@H]1C[C@@H]1OC(=O)c1c(/C=C/c2ccccc2)ccc2c1CN2, C20H19NO2**

42
C[C@@H]1C[C@@H]1OC(=O)c1c(/C=C/c2ccccc2)ccc2c1CN2 C20H19NO2
N -1.770 1.690 4.201
H -0.753 3.346 3.217
C -1.203 -2.751 -2.321
C -1.407 -0.238 0.603
C -0.925 1.310 2.338
C -0.925 -4.044 -4.799
C -0.750 -2.052 -3.447
C 2.015 3.224 0.311
H 0.358 2.135 3.919
C 3.620 1.328 1.074
H 3.450 0.503 0.383
C -2.384 -0.794 1.449
C 0.402 1.546 0.253
H 4.007 2.836 -0.476
C -0.653 0.879 1.055
C -2.666 -0.331 2.737
H 1.701 3.717 -0.596
C -1.899 0.742 3.143
C -1.503 -4.109 -2.463
H -0.819 -4.538 -5.754
H 2.868 3.699 2.272
C -1.199 -0.824 -0.728
O 0.968 2.545 0.973
C 3.013 3.863 1.214
H -1.655 -2.805 -0.208
H -0.262 -2.135 -5.527
C -1.375 -2.126 -1.007
H 3.400 4.833 0.942
H -2.975 -1.610 1.056
H -1.556 1.322 5.118
H -0.495 -1.004 -3.366
H 4.642 1.259 1.447
C -0.607 2.293 3.442
H -1.611 -5.802 -3.775
H -3.441 -0.783 3.338
O 0.741 1.283 -0.874
C 3.392 2.650 0.394
C -1.369 -4.752 -3.689
C -0.614 -2.692 -4.669
H -0.858 -0.151 -1.499
H 2.946 1.204 1.920
H -1.848 -4.665 -1.600

Harmonic vibrations (cm^-1): 10, 16, 38, 43, 46, 66, 72, 104, 118, 167, 179, 192, 222, 232, 239, 257, 268, 318, 336, 364, 380, 408, 434, 453, 469, 500, 526, 541, 574, 581, 627, 635, 683, 690, 701, 732, 762, 774, 808, 814, 827, 829, 837, 851, 866, 874, 882, 916, 922, 928, 964, 973, 986, 988, 999, 1005, 1009, 1016, 1038, 1050, 1052, 1095, 1101, 1108, 1121, 1136, 1144, 1153, 1172, 1177, 1198, 1201, 1225, 1234, 1234, 1248, 1279, 1288, 1305, 1320, 1341, 1344, 1364, 1378, 1386, 1414, 1431, 1470, 1481, 1485, 1494, 1500, 1504, 1514, 1533, 1624, 1633, 1649, 1661, 1685, 1780, 3040, 3075, 3115, 3117, 3141, 3143, 3145, 3167, 3169, 3181, 3190, 3190, 3195, 3198, 3208, 3209, 3223, 3240, 3541
Zero-point energy: 214.6 kcal/mol
Entropy at 298.15 K (vibrations below 60 cm^-1 counted as 60): 622.5 J/(mol K)
Rotational constants (GHz): 0.374, 0.142, 0.109

**C[C@@H]1C[C@H]1OC(=O)c1c(/C=C/c2ccccc2)ccc2c1CN2, C20H19NO2**

42
C[C@@H]1C[C@H]1OC(=O)c1c(/C=C/c2ccccc2)ccc2c1CN2 C20H19NO2
C -4.276 -0.790 0.375
C -3.574 0.518 0.478
H 3.287 -0.046 1.659
C 2.103 0.495 3.351
C -4.980 -1.148 -0.903
H -3.570 1.177 -0.378
C -0.090 0.335 1.475
H -1.644 2.030 3.820
H 0.829 -0.770 -0.892
C 3.114 -0.183 -2.311
C -0.254 0.664 2.806
H 0.158 1.795 5.390
H -5.711 0.827 0.946
N -0.032 0.959 4.853
H -3.788 -1.601 0.900
H 3.434 0.747 -0.388
C 2.719 -1.185 -4.481
H 5.001 0.813 -2.107
H -5.411 -0.258 -1.363
C 2.287 0.183 2.001
C 1.578 -0.227 -0.337
C 4.360 0.250 -2.774
C 2.722 0.139 -0.937
H -5.791 -1.853 -0.721
H 2.073 -1.742 -5.146
H 4.293 -0.975 -5.932
H 2.936 0.525 4.037
H 1.321 -1.242 -2.868
H -1.988 0.308 4.154
H -4.288 -1.593 -1.617
C 3.967 -0.752 -4.926
H 5.755 0.314 -4.401
H -4.704 0.192 2.332
C 1.249 0.103 1.056
O -2.392 0.584 1.251
O -1.265 -0.001 -0.604
C -1.216 1.033 3.913
C 0.791 0.729 3.712
C -4.820 0.307 1.265
C 2.296 -0.904 -3.191
C -1.263 0.275 0.570
C 4.786 -0.031 -4.067

Harmonic vibrations (cm^-1): 9, 16, 35, 44, 48, 61, 71, 98, 120, 158, 173, 204, 206, 225, 238, 262, 293, 312, 329, 367, 379, 408, 432, 448, 467, 474, 504, 527, 559, 576, 627, 631, 683, 691, 701, 731, 762, 790, 808, 814, 828, 830, 844, 851, 866, 881, 897, 916, 919, 927, 964, 977, 986, 989, 1002, 1004, 1016, 1031, 1042, 1050, 1053, 1090, 1101, 1106, 1121, 1129, 1138, 1152, 1172, 1185, 1199, 1201, 1227, 1234, 1235, 1248, 1279, 1288, 1305, 1320, 1341, 1341, 1352, 1365, 1381, 1416, 1440, 1470, 1481, 1485, 1496, 1500, 1502, 1517, 1533, 1624, 1633, 1649, 1662, 1685, 1779, 3036, 3077, 3108, 3117, 3140, 3143, 3147, 3167, 3169, 3180, 3186, 3189, 3190, 3197, 3207, 3209, 3221, 3241, 3539
Zero-point energy: 214.4 kcal/mol
Entropy at 298.15 K (vibrations below 60 cm^-1 counted as 60): 625.7 J/(mol K)
Rotational constants (GHz): 0.339, 0.142, 0.102

**C[C@@H]1C[C@@H]1O[C@@H]1CCC[C@@H](OC2(C=O)CCCC2)OS1, C15H24O4S**

44
C[C@@H]1C[C@@H]1O[C@@H]1CCC[C@@H](OC2(C=O)CCCC2)OS1 C15H24O4S
H 1.913 3.467 0.300
C 2.462 1.595 -3.539
H -0.656 -2.122 -0.738
H 4.222 1.066 -1.703
H 3.618 3.539 -2.208
C -1.879 -0.738 -1.871
O 0.648 -0.157 -0.368
H -1.145 0.958 -2.983
H 3.491 1.778 -3.904
H -3.432 -0.581 4.103
O -1.553 -1.998 1.657
H -1.498 1.323 -1.306
H -1.683 -1.344 -2.758
H 3.581 3.999 0.152
S -0.355 0.301 0.866
C 2.862 3.255 -0.186
H -2.377 -2.419 -0.632
H -2.938 -0.479 -1.911
O 0.917 1.742 -1.686
H 4.312 1.772 0.552
C -1.083 0.565 -1.968
C 2.676 3.302 -1.709
H 2.943 0.014 -1.097
O 1.598 1.208 -4.285
H 2.635 1.348 0.847
C -2.706 -3.948 3.434
C 2.275 1.871 -2.065
H -3.963 -1.617 2.693
C 3.248 1.051 -1.207
C 0.388 0.450 -1.647
H -1.839 -4.602 3.513
H -1.021 -0.889 3.343
C -2.374 -2.558 3.905
H -2.610 -0.423 0.872
C -1.777 -1.567 2.965
H -3.020 -3.937 2.393
C 3.310 1.809 0.130
C -3.199 -1.385 3.422
H 0.907 -0.212 -2.341
H -2.014 -2.490 4.922
H -3.511 -4.373 4.033
C -1.671 -0.964 0.706
H 1.921 4.014 -2.038
C -1.624 -1.630 -0.656

Harmonic vibrations (cm^-1): 14, 31, 34, 54, 68, 86, 100, 110, 124, 130, 146, 176, 193, 228, 232, 267, 302, 315, 323, 340, 342, 400, 417, 431, 434, 460, 498, 528, 567, 602, 616, 650, 668, 702, 732, 760, 798, 803, 819, 837, 844, 870, 878, 903, 914, 924, 930, 944, 963, 978, 999, 1021, 1031, 1032, 1051, 1057, 1066, 1071, 1092, 1094, 1119, 1123, 1132, 1153, 1160, 1176, 1189, 1203, 1213, 1236, 1242, 1251, 1259, 1268, 1284, 1292, 1311, 1322, 1334, 1341, 1346, 1352, 1363, 1374, 1380, 1394, 1400, 1412, 1419, 1432, 1436, 1478, 1482, 1491, 1492, 1493, 1497, 1501, 1503, 1514, 1521, 1782, 2910, 3009, 3036, 3040, 3043, 3048, 3060, 3067, 3068, 3076, 3077, 3080, 3107, 3112, 3114, 3118, 3119, 3127, 3132, 3134, 3136, 3139, 3163, 3232
Zero-point energy: 237.0 kcal/mol
Entropy at 298.15 K (vibrations below 60 cm^-1 counted as 60): 617.1 J/(mol K)
Rotational constants (GHz): 0.688, 0.154, 0.137

**C[C@@H]1C[C@H]1O[C@H]1CCC[C@@H](OC2(C=O)CCCC2)OS1, C15H24O4S**

44
C[C@@H]1C[C@H]1O[C@H]1CCC[C@@H](OC2(C=O)CCCC2)OS1 C15H24O4S
C 1.368 -1.865 -1.756
H 2.342 -4.085 -1.725
H 4.478 -2.235 -1.783
S -0.003 1.164 -0.000
H 4.147 -3.974 0.704
C 2.028 -2.331 -0.466
C 2.501 -3.791 -0.686
H -3.011 4.294 0.858
O 1.053 -2.364 0.584
H 4.543 -4.556 -0.911
H -4.336 3.458 -3.198
C -3.940 4.211 -2.517
C -2.753 4.275 -0.191
H -1.365 -0.315 3.729
O -0.072 -0.488 -0.047
H 0.352 -1.807 3.009
H -4.626 5.057 -2.506
O -2.638 1.797 0.018
H -4.634 3.243 -0.657
H -2.777 0.972 2.452
H -2.989 4.559 -2.920
C -3.752 3.646 -1.136
H -2.447 -0.281 1.276
H -2.172 5.114 -0.546
C -2.501 2.922 -0.799
H 1.484 -0.475 1.286
H 5.401 -2.099 -0.284
H -0.140 0.686 2.988
H 3.386 -1.487 0.958
C -0.904 -0.065 2.773
C 4.432 -2.368 -0.701
C -1.984 0.516 1.859
C 0.637 -1.124 1.039
C 3.291 -1.530 -0.129
H 0.356 -2.272 -1.919
C 3.998 -3.792 -0.361
H -1.281 2.520 1.380
C -1.538 1.583 0.872
H 3.256 -0.517 -0.526
O 1.920 -1.177 -2.578
H -1.028 -2.056 1.946
H -1.737 2.831 -1.562
H 1.912 -4.457 -0.059
C -0.257 -1.339 2.234

Harmonic vibrations (cm^-1): 19, 25, 40, 49, 63, 67, 76, 119, 144, 160, 186, 204, 206, 238, 257, 278, 292, 300, 318, 330, 343, 359, 394, 428, 443, 472, 493, 522, 535, 543, 572, 619, 638, 660, 764, 788, 799, 823, 833, 837, 878, 879, 894, 907, 928, 929, 940, 953, 963, 997, 999, 1018, 1030, 1035, 1045, 1053, 1068, 1072, 1107, 1112, 1113, 1120, 1138, 1157, 1169, 1187, 1201, 1204, 1211, 1215, 1240, 1248, 1261, 1264, 1276, 1283, 1321, 1324, 1328, 1345, 1348, 1351, 1362, 1368, 1379, 1396, 1398, 1404, 1417, 1435, 1440, 1477, 1482, 1487, 1493, 1496, 1498, 1500, 1501, 1516, 1517, 1777, 2961, 2993, 3026, 3035, 3036, 3045, 3046, 3047, 3049, 3053, 3056, 3085, 3098, 3103, 3107, 3108, 3112, 3112, 3121, 3124, 3136, 3143, 3171, 3231
Zero-point energy: 236.9 kcal/mol
Entropy at 298.15 K (vibrations below 60 cm^-1 counted as 60): 616.9 J/(mol K)
Rotational constants (GHz): 0.662, 0.147, 0.130